**Computed vibrations (gas phase, harmonic)**

**C[C@H](CO)[C@@](S)(CO)N1CC[C@H](N(C)C)C1, C11H24N2O2S**

Frequencies (harmonic, cm-1): 33, 62, 84, 104, 118, 140, 160, 206, 218, 227, 233, 244, 246, 255, 278, 284, 295, 305, 326, 332, 339, 352, 369, 408, 436, 466, 490, 504, 585, 633, 637, 699, 740, 789, 803, 821, 864, 901, 915, 940, 961, 981, 993, 1008, 1032, 1043, 1072, 1074, 1094, 1113, 1121, 1123, 1135, 1148, 1182, 1191, 1198, 1202, 1217, 1233, 1247, 1262, 1276, 1303, 1307, 1316, 1328, 1337, 1364, 1365, 1376, 1388, 1401, 1414, 1418, 1444, 1454, 1473, 1486, 1492, 1494, 1500, 1504, 1506, 1510, 1515, 1519, 1526, 1533, 1537, 2703, 2945, 2954, 2973, 3008, 3021, 3033, 3046, 3050, 3058, 3066, 3070, 3077, 3080, 3089, 3104, 3111, 3119, 3122, 3124, 3128, 3146, 3679, 3854
Zero-point energy: 934 kJ/mol
Entropy at 298.15 K (vibrations below 60 cm^-1 counted as 60): 558.2 J/(mol K)
Rotational constants (GHz): 0.793, 0.295, 0.275

**C[C@H](CO)[C@@](S)(CO)N1CC[C@@H](N(C)C)C1, C11H24N2O2S**

Frequencies (harmonic, cm-1): 35, 66, 93, 96, 100, 133, 153, 182, 195, 220, 243, 248, 250, 260, 276, 288, 298, 312, 340, 357, 367, 381, 402, 441, 464, 479, 494, 528, 586, 619, 640, 751, 798, 810, 832, 845, 894, 903, 923, 944, 954, 1000, 1007, 1011, 1030, 1056, 1068, 1081, 1104, 1107, 1118, 1123, 1136, 1140, 1168, 1186, 1189, 1228, 1235, 1250, 1256, 1270, 1288, 1309, 1314, 1326, 1340, 1350, 1350, 1362, 1381, 1392, 1406, 1409, 1421, 1439, 1443, 1471, 1472, 1492, 1498, 1501, 1504, 1506, 1510, 1516, 1518, 1519, 1533, 1538, 2710, 2914, 2937, 2943, 2971, 2995, 3020, 3038, 3050, 3058, 3070, 3085, 3087, 3096, 3098, 3108, 3113, 3125, 3126, 3132, 3134, 3137, 3674, 3705
Zero-point energy: 935 kJ/mol
Entropy at 298.15 K (vibrations below 60 cm^-1 counted as 60): 556.4 J/(mol K)
Rotational constants (GHz): 0.773, 0.292, 0.279